## Conformers, calculated (gas phase, atoms numbered as in the SMILES, hydrogens last, machine-learned potential, ±0.4 kJ/mol)

### O=C(OCCCO)c1c(CO)cncc1CO[C@H]1S[C@@H]1Cl

conformer: shape | ΔE (kJ/mol)
1: O1-C2-O3-C4 -1°; C2-O3-C4-C5 -82°; O3-C4-C5-C6 -174°; C4-C5-C6-O7 61°; C5-C6-O7-H28 71° | 0.00
2: O1-C2-O3-C4 7°; C2-O3-C4-C5 73°; O3-C4-C5-C6 59°; C4-C5-C6-O7 -159°; C5-C6-O7-H28 -178°; hydrogen bond O11-H···O7 2.28 Å | 5.87
3: O1-C2-O3-C4 -7°; C2-O3-C4-C5 69°; O3-C4-C5-C6 40°; C4-C5-C6-O7 -78°; C5-C6-O7-H28 -49° | 6.32
4: O1-C2-O3-C4 -5°; C2-O3-C4-C5 -84°; O3-C4-C5-C6 -68°; C4-C5-C6-O7 157°; C5-C6-O7-H28 -72°; hydrogen bond O7-H···O17 2.26 Å | 8.02
5: O1-C2-O3-C4 -7°; C2-O3-C4-C5 176°; O3-C4-C5-C6 173°; C4-C5-C6-O7 -65°; C5-C6-O7-H28 179° | 9.28

### O=C(OCCCO)c1cccnc1

1: O1-C2-O3-C4 2°; C2-O3-C4-C5 -96°; O3-C4-C5-C6 66°; C4-C5-C6-O7 60°; C5-C6-O7-H20 -80°; hydrogen bond O7-H···O1 2.00 Å | 0.00
2: O1-C2-O3-C4 -1°; C2-O3-C4-C5 179°; O3-C4-C5-C6 65°; C4-C5-C6-O7 62°; C5-C6-O7-H20 -175° | 10.13
3: O1-C2-O3-C4 -3°; C2-O3-C4-C5 98°; O3-C4-C5-C6 -88°; C4-C5-C6-O7 69°; C5-C6-O7-H20 -78°; hydrogen bond O7-H···O1 1.96 Å | 10.34
4: O1-C2-O3-C4 -2°; C2-O3-C4-C5 -178°; O3-C4-C5-C6 -64°; C4-C5-C6-O7 73°; C5-C6-O7-H20 -51° | 11.69
5: O1-C2-O3-C4 0°; C2-O3-C4-C5 179°; O3-C4-C5-C6 65°; C4-C5-C6-O7 62°; C5-C6-O7-H20 -175° | 12.22